Distorted molecules: calculated positions (bohr) and forces (hartree/bohr, ±0.00018); atoms in the order of the SMILES, hydrogens last

C[S@](=O)[C@@H]1CC[C@H]1C(C)(C)C

Energy above the relaxed shape: 0.0802 hartree

C1: at (-4.990, -0.269, 5.046); force (-0.0056, -0.0053, -0.0127)
S2: at (-4.472, 0.659, 1.745); force (0.0178, 0.0370, 0.0576)
O3: at (-5.571, -1.213, 0.152); force (-0.0252, -0.0435, -0.0372)
C4: at (-1.243, 0.081, 2.060); force (0.0504, 0.0899, -0.0556)
C5: at (0.472, 1.822, 3.690); force (0.0183, -0.0518, 0.0392)
C6: at (2.651, 1.943, 1.764); force (-0.0768, 0.0163, -0.0246)
C7: at (0.526, 1.152, -0.351); force (0.0068, 0.0181, 0.0857)
C8: at (1.303, -0.348, -2.433); force (0.0140, -0.0523, -0.1014)
C9: at (3.459, 0.942, -3.987); force (-0.0948, 0.0579, -0.0199)
C10: at (2.302, -3.068, -1.826); force (-0.0356, 0.0045, -0.0319)
C11: at (-0.955, -0.614, -4.492); force (-0.0160, -0.0438, 0.0917)
H12: at (-4.386, -2.197, 5.410); force (0.0051, -0.0027, -0.0067)
H13: at (-7.012, -0.254, 5.289); force (-0.0060, 0.0078, 0.0079)
H14: at (-3.924, 0.992, 6.246); force (-0.0047, 0.0065, 0.0046)
H15: at (-0.743, -1.728, 2.210); force (0.0085, -0.0782, 0.0134)
H16: at (-0.428, 3.527, 4.078); force (-0.0124, 0.0338, 0.0048)
H17: at (1.010, 0.889, 5.596); force (-0.0097, 0.0178, -0.0277)
H18: at (3.646, 3.670, 1.461); force (0.0004, 0.0154, -0.0014)
H19: at (3.950, 0.564, 2.071); force (0.0354, -0.0453, 0.0078)
H20: at (-0.301, 2.907, -0.886); force (-0.0095, 0.0149, -0.0100)
H21: at (2.689, 3.089, -4.468); force (0.0222, -0.0537, 0.0054)
H22: at (4.958, 1.180, -2.879); force (0.0692, 0.0097, 0.0438)
H23: at (3.927, -0.047, -5.684); force (-0.0006, -0.0053, -0.0100)
H24: at (3.767, -3.108, -0.514); force (0.0309, 0.0043, 0.0211)
H25: at (0.794, -4.193, -0.998); force (-0.0037, -0.0034, -0.0026)
H26: at (2.933, -4.023, -3.616); force (-0.0061, 0.0101, 0.0178)
H27: at (-2.575, -1.611, -3.336); force (0.0258, 0.0162, -0.0250)
H28: at (-1.697, 1.194, -4.860); force (-0.0035, 0.0215, -0.0191)
H29: at (-0.489, -1.894, -5.983); force (0.0054, 0.0036, -0.0149)

Bond to hydrogen, length, relaxed length, force on H away from its neighbour:
C1–H12 2.053 2.058 0.0028
C1–H13 2.037 2.052 0.0070
C1–H14 2.041 2.056 0.0043
C4–H15 1.883 2.063 0.0785
C5–H16 1.967 2.064 0.0359
C5–H17 2.189 2.056 -0.0341
C6–H18 2.016 2.056 0.0136
C6–H19 1.919 2.058 0.0578
C7–H20 2.013 2.069 0.0196
C9–H21 2.331 2.063 -0.0579
C9–H22 1.879 2.061 0.0823
C9–H23 2.019 2.061 0.0109
C10–H24 1.967 2.060 0.0370
C10–H25 2.056 2.061 0.0035
C10–H26 2.125 2.059 -0.0213
C11–H27 2.226 2.060 -0.0390
C11–H28 1.989 2.063 0.0244
C11–H29 2.020 2.062 0.0100

FC(F)(F)O/C(=C/[C@H]1CO1)C1CC1

Energy above the relaxed shape: 0.0122 hartree

F1: at (-6.095, 2.698, -3.850); force (-0.0049, 0.0245, -0.0002)
C2: at (-4.480, 1.062, -3.033); force (0.0275, -0.0263, -0.0157)
F3: at (-5.753, -0.856, -2.135); force (-0.0113, -0.0190, 0.0108)
F4: at (-3.194, 0.160, -5.092); force (-0.0044, 0.0105, 0.0139)
O5: at (-2.915, 2.055, -1.272); force (-0.0223, 0.0187, -0.0219)
C6: at (-1.048, 0.685, -0.171); force (0.0275, 0.0171, 0.0430)
C7: at (-0.419, -1.689, -0.625); force (-0.0168, -0.0133, -0.0376)
C8: at (1.483, -3.138, 0.709); force (0.0076, 0.0287, 0.0305)
C9: at (1.574, -5.828, 0.583); force (-0.0061, -0.0265, -0.0193)
O10: at (3.439, -4.335, -0.681); force (0.0009, -0.0012, -0.0125)
C11: at (0.173, 2.343, 1.876); force (-0.0133, -0.0167, -0.0417)
C12: at (1.390, 4.760, 0.995); force (0.0042, -0.0073, 0.0104)
C13: at (2.959, 2.520, 1.965); force (-0.0089, 0.0295, 0.0139)
H14: at (-1.334, -2.656, -2.217); force (0.0039, 0.0023, 0.0089)
H15: at (2.167, -2.246, 2.428); force (-0.0005, -0.0023, -0.0007)
H16: at (0.230, -6.798, -0.672); force (0.0075, 0.0040, 0.0058)
H17: at (2.352, -6.944, 2.068); force (-0.0001, -0.0048, 0.0117)
H18: at (-0.904, 2.411, 3.558); force (-0.0059, 0.0015, 0.0163)
H19: at (1.125, 6.424, 2.179); force (0.0040, -0.0067, -0.0031)
H20: at (1.449, 5.118, -1.004); force (-0.0011, -0.0004, -0.0023)
H21: at (3.798, 2.756, 3.798); force (0.0034, -0.0014, 0.0032)
H22: at (4.055, 1.542, 0.625); force (0.0091, -0.0110, -0.0134)

Bond to hydrogen, length, relaxed length, force on H away from its neighbour:
C7–H14 2.075 2.040 -0.0096
C8–H15 2.054 2.042 -0.0018
C9–H16 2.079 2.048 -0.0102
C9–H17 2.014 2.045 0.0112
C11–H18 1.998 2.045 0.0169
C12–H19 2.059 2.038 -0.0077
C12–H20 2.032 2.040 0.0022
C13–H21 2.030 2.039 0.0041
C13–H22 1.988 2.040 0.0195

NC/C(=C/C(F)(F)F)C1CC1

Energy above the relaxed shape: 0.0795 hartree

N1: at (-3.678, -1.230, 2.122); force (-0.0861, -0.0646, 0.0158)
C2: at (-1.111, -1.856, 2.520); force (0.0430, 0.0038, 0.0007)
C3: at (0.453, -0.831, 0.373); force (0.0599, -0.0392, -0.0478)
C4: at (2.043, -2.460, -1.032); force (-0.1153, -0.0683, 0.1055)
C5: at (3.375, -1.932, -3.215); force (0.0838, -0.0072, -0.0092)
F6: at (5.448, -0.629, -2.427); force (0.0138, 0.0212, -0.0110)
F7: at (2.299, -0.678, -4.990); force (-0.0185, 0.0183, -0.0289)
F8: at (4.417, -4.051, -4.197); force (-0.0118, -0.0027, -0.0099)
C9: at (0.660, 1.821, -0.317); force (-0.0804, 0.0154, 0.0554)
C10: at (-0.664, 3.904, 1.507); force (0.0667, 0.0159, -0.0420)
C11: at (-1.687, 3.330, -0.872); force (-0.0607, 0.0010, -0.0945)
H12: at (-4.303, -2.507, 0.688); force (0.0070, 0.0281, 0.0175)
H13: at (-4.891, -2.015, 3.718); force (0.0421, 0.0287, -0.0442)
H14: at (-0.514, -0.864, 4.173); force (0.0066, 0.0087, 0.0157)
H15: at (-0.487, -3.812, 2.840); force (-0.0117, -0.0015, -0.0045)
H16: at (1.905, -4.710, -0.597); force (0.0050, 0.0603, -0.0083)
H17: at (2.165, 2.541, -1.212); force (0.0564, 0.0134, -0.0293)
H18: at (0.436, 5.597, 1.626); force (0.0019, 0.0044, 0.0095)
H19: at (-1.431, 3.107, 3.024); force (-0.0318, -0.0232, 0.0629)
H20: at (-1.602, 4.687, -2.603); force (0.0057, -0.0205, 0.0381)
H21: at (-3.545, 2.312, -1.032); force (0.0245, 0.0083, 0.0084)

Bond to hydrogen, length, relaxed length, force on H away from its neighbour:
N1–H12 2.019 1.913 -0.0324
N1–H13 2.153 1.910 -0.0670
C2–H14 2.018 2.063 0.0191
C2–H15 2.078 2.066 -0.0028
C4–H16 2.296 2.040 -0.0610
C9–H17 1.893 2.040 0.0638
C10–H18 2.022 2.038 0.0053
C10–H19 1.877 2.038 0.0737
C11–H20 2.201 2.039 -0.0424
C11–H21 2.125 2.036 -0.0260

CC(=O)C[C@H](Cl)CCC(C)C

Energy above the relaxed shape: 0.0087 hartree

C1: at (-1.431, -6.330, 5.087); force (0.0002, 0.0000, -0.0005)
C2: at (0.074, -4.582, 3.420); force (0.0001, -0.0003, -0.0008)
O3: at (0.793, -5.210, 1.337); force (-0.0002, 0.0003, 0.0009)
C4: at (0.675, -2.006, 4.520); force (-0.0005, -0.0004, -0.0001)
C5: at (1.865, -0.223, 2.621); force (0.0003, 0.0006, -0.0006)
Cl6: at (3.153, 2.425, 4.338); force (0.0001, 0.0000, 0.0000)
C7: at (0.010, 0.703, 0.639); force (-0.0008, -0.0008, -0.0006)
C8: at (1.235, 2.237, -1.459); force (0.0026, 0.0038, -0.0052)
C9: at (-0.635, 3.291, -3.390); force (-0.0055, 0.0080, -0.0124)
C10: at (-2.054, 1.204, -4.780); force (-0.0013, -0.0015, 0.0017)
C11: at (0.636, 5.042, -5.382); force (0.0763, -0.0411, 0.0717)
H12: at (-0.483, -6.570, 6.899); force (0.0001, 0.0000, 0.0004)
H13: at (-1.659, -8.147, 4.166); force (0.0000, 0.0000, 0.0001)
H14: at (-3.278, -5.502, 5.472); force (-0.0002, 0.0000, 0.0000)
H15: at (1.949, -2.308, 6.115); force (0.0002, 0.0000, 0.0002)
H16: at (-1.044, -1.178, 5.311); force (0.0001, 0.0000, -0.0001)
H17: at (3.477, -1.129, 1.724); force (-0.0002, 0.0001, 0.0001)
H18: at (-0.888, -0.977, -0.154); force (0.0003, 0.0005, 0.0002)
H19: at (-1.456, 1.816, 1.576); force (-0.0002, 0.0003, 0.0002)
H20: at (2.283, 3.805, -0.623); force (0.0005, 0.0002, 0.0003)
H21: at (2.617, 1.052, -2.445); force (0.0001, 0.0000, 0.0002)
H22: at (-2.013, 4.448, -2.370); force (-0.0010, -0.0007, 0.0013)
H23: at (-0.726, -0.039, -5.754); force (0.0003, 0.0000, -0.0001)
H24: at (-3.184, 0.046, -3.507); force (0.0000, -0.0002, -0.0004)
H25: at (-3.324, 2.001, -6.191); force (-0.0002, 0.0000, -0.0001)
H26: at (2.137, 3.883, -6.327); force (-0.0145, 0.0104, 0.0005)
H27: at (-0.568, 5.802, -6.632); force (-0.0441, 0.0271, -0.0447)
H28: at (1.732, 6.511, -4.320); force (-0.0122, -0.0063, -0.0123)

Bond to hydrogen, length, relaxed length, force on H away from its neighbour:
C1–H12 2.059 2.059 0.0004
C1–H13 2.050 2.050 0.0000
C1–H14 2.060 2.060 0.0002
C4–H15 2.064 2.064 0.0003
C4–H16 2.065 2.065 -0.0001
C5–H17 2.055 2.055 -0.0002
C7–H18 2.063 2.063 -0.0006
C7–H19 2.065 2.065 0.0004
C8–H20 2.063 2.063 0.0005
C8–H21 2.070 2.070 0.0000
C9–H22 2.068 2.068 0.0009
C10–H23 2.063 2.063 0.0002
C10–H24 2.059 2.059 -0.0001
C10–H25 2.059 2.059 0.0002
C11–H26 2.119 2.063 -0.0162
C11–H27 1.895 2.059 0.0684
C11–H28 2.118 2.060 -0.0168

O=C(O)CC1=C[C@H]1[C@H]1CO1

Energy above the relaxed shape: 0.1120 hartree

O1: at (5.623, 1.960, 3.001); force (-0.0423, -0.0539, -0.0488)
C2: at (4.089, 0.763, 1.573); force (0.0389, 0.0603, 0.0853)
O3: at (3.571, -1.679, 2.007); force (0.0123, 0.0202, -0.0075)
C4: at (2.727, 2.463, -0.305); force (-0.0962, -0.1331, 0.0127)
C5: at (-0.294, 2.269, 0.066); force (0.1216, -0.0049, -0.0055)
C6: at (-2.639, 2.723, 0.031); force (-0.0338, 0.0604, -0.0335)
C7: at (-1.888, 0.488, 1.320); force (-0.0759, -0.0838, 0.0709)
C8: at (-2.599, -2.150, 0.174); force (0.0571, 0.0680, -0.0669)
C9: at (-2.013, -2.665, -2.777); force (0.0325, 0.0358, 0.1900)
O10: at (-0.521, -3.558, -0.487); force (0.0120, -0.0216, -0.0336)
H11: at (2.267, -2.382, 0.926); force (-0.0064, 0.0022, -0.0075)
H12: at (3.276, 4.182, -0.121); force (0.0422, 0.1077, 0.0058)
H13: at (3.178, 1.465, -1.964); force (0.0011, 0.0043, -0.0387)
H14: at (-3.970, 4.115, -0.576); force (-0.0101, -0.0029, 0.0016)
H15: at (-2.459, 0.426, 3.520); force (0.0275, 0.0019, -0.0425)
H16: at (-4.040, -3.158, 0.876); force (-0.0527, -0.0333, 0.0311)
H17: at (-3.022, -3.910, -3.556); force (-0.0714, -0.0994, -0.0629)
H18: at (-1.219, -1.211, -3.572); force (0.0437, 0.0723, -0.0500)

Bond to hydrogen, length, relaxed length, force on H away from its neighbour:
O3–H11 1.834 1.846 0.0081
C4–H12 1.814 2.052 0.1154
C4–H13 1.988 2.068 0.0304
C6–H14 2.019 2.030 0.0042
C7–H15 2.274 2.054 -0.0481
C8–H16 1.894 2.048 0.0694
C9–H17 1.782 2.044 0.1374
C9–H18 1.838 2.044 0.0977

N#Cc1ccc([N+](=O)[O-])cc1

Energy above the relaxed shape: 0.0130 hartree

N1: at (-2.203, -1.687, 7.349); force (0.0102, 0.0095, -0.0355)
C2: at (-1.588, -1.152, 5.283); force (-0.0080, -0.0083, 0.0318)
C3: at (-0.788, -0.535, 2.733); force (-0.0061, -0.0262, 0.0584)
C4: at (1.077, -1.958, 1.681); force (0.0306, -0.0198, -0.0267)
C5: at (1.824, -1.467, -0.788); force (-0.0105, 0.0077, -0.0078)
C6: at (0.563, 0.491, -2.103); force (0.0163, -0.0134, 0.0276)
N7: at (1.434, 1.023, -4.621); force (-0.0125, 0.0174, -0.0382)
O8: at (0.364, 2.684, -5.835); force (-0.0115, 0.0091, 0.0130)
O9: at (3.112, -0.199, -5.578); force (0.0188, -0.0208, 0.0110)
C10: at (-1.289, 1.957, -0.970); force (0.0002, -0.0109, -0.0020)
C11: at (-1.962, 1.333, 1.525); force (-0.0525, 0.0681, -0.0379)
H12: at (1.936, -3.494, 2.717); force (-0.0003, 0.0018, 0.0008)
H13: at (3.239, -2.562, -1.796); force (-0.0025, 0.0032, 0.0057)
H14: at (-2.244, 3.380, -2.086); force (0.0015, 0.0006, 0.0049)
H15: at (-3.608, 2.430, 2.343); force (0.0265, -0.0178, -0.0051)

Bond to hydrogen, length, relaxed length, force on H away from its neighbour:
C4–H12 2.042 2.039 -0.0011
C5–H13 2.054 2.037 -0.0062
C10–H14 2.045 2.036 -0.0030
C11–H15 2.141 2.040 -0.0314

NC(=O)[C@H]1C(=O)N[C@H]1C(N)=O

Energy above the relaxed shape: 0.0454 hartree

N1: at (-4.593, -0.283, 0.600); force (0.0101, 0.0168, -0.0754)
C2: at (-2.331, -1.126, 1.181); force (-0.0398, -0.0220, 0.0860)
O3: at (-2.014, -1.773, 3.475); force (0.0256, 0.0099, -0.0475)
C4: at (-0.696, -1.568, -0.950); force (0.0704, -0.0200, -0.0238)
C5: at (-0.762, 0.016, -3.393); force (-0.0423, -0.0021, 0.0294)
O6: at (-2.650, 0.691, -4.462); force (0.0050, 0.0085, -0.0232)
N7: at (1.731, 0.508, -3.377); force (0.0307, 0.0530, -0.0283)
C8: at (2.160, -0.484, -0.876); force (-0.0082, -0.0451, 0.0047)
C9: at (2.924, 1.444, 1.066); force (0.0140, -0.0173, 0.0029)
N10: at (2.860, 0.648, 3.485); force (0.0411, 0.0845, 0.0340)
O11: at (3.928, 3.353, 0.348); force (0.0050, 0.0276, -0.0082)
H12: at (-4.945, 0.249, -1.209); force (0.0017, -0.0013, 0.0031)
H13: at (-5.918, -0.030, 1.789); force (-0.0339, 0.0040, 0.0446)
H14: at (-0.649, -3.642, -1.382); force (-0.0016, 0.0182, 0.0057)
H15: at (2.644, 2.205, -4.084); force (-0.0232, -0.0432, 0.0167)
H16: at (3.501, -2.105, -0.905); force (-0.0034, 0.0158, 0.0051)
H17: at (1.536, -0.585, 3.833); force (-0.0290, -0.0230, 0.0218)
H18: at (3.358, 2.251, 4.867); force (-0.0223, -0.0643, -0.0479)

Bond to hydrogen, length, relaxed length, force on H away from its neighbour:
N1–H12 1.918 1.906 -0.0036
N1–H13 1.798 1.899 0.0550
C4–H14 2.119 2.058 -0.0190
N7–H15 2.053 1.904 -0.0518
C8–H16 2.104 2.060 -0.0144
N10–H17 1.842 1.911 0.0404
N10–H18 2.174 1.900 -0.0830